**Deprotonation enthalpies (computed, gas phase, 298.15 K, machine-learned potential, ±0.6 kcal/mol)**

COP(=O)(OC)OC1CC(N)CO1

| ion formed | atom | deprotonation enthalpy (kcal/mol) |
| --- | --- | --- |
| COP(=O)(OC)OC1CC([NH-])CO1 | N | 382.7 |

COP(=O)(OC)OC1CCCC(C(=O)O)C1

| ion formed | atom | deprotonation enthalpy (kcal/mol) |
| --- | --- | --- |
| COP(=O)(OC)OC1CCCC(C(=O)[O-])C1 | O | 334.8 |
| COP(=O)(OC)OC1CCC[C-](C(=O)O)C1 | C | 361.8 |